One bond to hydrogen stretched or pressed, computed positions (Å) and forces (eV/Å, ±0.009). Atoms in the order of the SMILES, hydrogens last

molecule                                    bond    relaxed length (Å)  length (Å)  force on H, away from its neighbour (eV/Å)  energy above the relaxed shape (eV)
FCC[C@H](F)C1CCC1                           C8–H19  1.088               0.957       6.435                                       0.369
N#CC/C=C/C=C/C=C/C1CCC1                     C4–H16  1.084               1.299       -4.093                                      0.539
O=C1N[C@H](c2ccc(Cl)cc2)[C@H]1[N+](=O)[O-]  C4–H17  1.090               0.959       6.395                                       0.367

FCC[C@H](F)C1CCC1

atom x y z Fx Fy Fz
F1 2.563 -2.348 1.242 -0.001 -0.004 -0.001
C2 2.226 -1.135 1.834 0.011 -0.002 0.001
C3 0.836 -0.738 1.403 0.009 -0.016 0.024
C4 0.732 -0.477 -0.083 -0.011 0.013 0.012
F5 1.576 0.602 -0.384 -0.004 -0.009 -0.006
C6 -0.669 -0.140 -0.520 0.044 -0.016 -0.001
C7 -1.324 1.162 -0.004 0.003 -0.082 0.016
C8 -1.977 1.321 -1.394 0.241 -5.686 2.371
C9 -0.907 0.361 -1.960 -0.016 -0.057 0.039
H10 2.965 -0.401 1.518 -0.010 -0.001 0.001
H11 2.282 -1.273 2.912 0.003 0.010 -0.006
H12 0.543 0.167 1.941 -0.003 0.000 -0.006
H13 0.136 -1.529 1.677 0.000 0.001 -0.005
H14 1.117 -1.328 -0.649 0.002 0.001 -0.001
H15 -1.309 -1.000 -0.307 -0.001 0.011 -0.002
H16 -0.566 1.927 0.166 -0.009 0.004 -0.014
H17 -1.975 1.097 0.865 0.000 -0.002 0.012
H18 -2.967 0.870 -1.418 0.004 -0.106 0.040
H19 -2.025 2.202 -1.764 -0.265 5.933 -2.479
H20 -0.038 0.909 -2.321 -0.007 0.006 0.002
H21 -1.214 -0.368 -2.707 0.009 -0.001 0.004

N#CC/C=C/C=C/C=C/C1CCC1

atom x y z Fx Fy Fz
N1 0.354 2.297 -5.872 -0.019 -0.003 -0.001
C2 -0.707 1.933 -5.593 0.050 -0.002 0.029
C3 -2.039 1.465 -5.216 -0.233 -0.061 0.024
C4 -2.101 0.910 -3.821 -3.240 -1.171 1.016
C5 -1.069 0.836 -2.970 -0.275 -0.115 0.101
C6 -1.178 0.300 -1.631 0.024 -0.012 0.061
C7 -0.142 0.233 -0.773 -0.001 0.013 -0.006
C8 -0.242 -0.293 0.570 -0.017 -0.017 -0.005
C9 0.787 -0.355 1.430 0.018 0.015 -0.015
C10 0.704 -0.888 2.810 -0.024 -0.005 0.012
C11 1.730 -1.959 3.265 -0.008 -0.029 -0.003
C12 1.742 -1.296 4.657 -0.010 -0.003 0.014
C13 1.208 -0.012 3.987 0.000 -0.026 0.009
H14 -2.735 2.300 -5.322 0.013 -0.009 -0.001
H15 -2.351 0.710 -5.940 0.006 0.002 0.003
H16 -3.271 0.483 -3.452 3.690 1.343 -1.156
H17 -0.092 1.193 -3.282 -0.026 0.014 -0.045
H18 -2.153 -0.058 -1.314 0.003 0.008 -0.023
H19 0.830 0.593 -1.094 0.016 0.004 0.002
H20 -1.216 -0.655 0.885 0.000 0.001 0.000
H21 1.760 0.011 1.108 -0.008 -0.005 0.006
H22 -0.309 -1.237 3.019 0.010 0.005 -0.003
H23 1.437 -3.004 3.183 0.009 0.019 0.002
H24 2.681 -1.812 2.753 0.004 0.001 -0.006
H25 2.688 -1.240 5.189 -0.002 0.002 -0.002
H26 0.992 -1.740 5.310 0.009 0.009 -0.006
H27 0.474 0.590 4.518 -0.005 0.007 0.002
H28 2.027 0.627 3.659 0.014 0.016 -0.008

O=C1N[C@H](c2ccc(Cl)cc2)[C@H]1[N+](=O)[O-]

atom x y z Fx Fy Fz
O1 0.632 -3.356 -1.976 -0.006 0.000 0.003
C2 0.205 -2.433 -1.351 0.020 -0.002 0.002
N3 -0.575 -1.354 -1.646 0.038 -0.031 -0.045
C4 -0.695 -0.854 -0.270 5.544 1.095 -2.383
C5 -0.263 0.562 -0.038 0.109 0.018 -0.050
C6 0.755 1.142 -0.793 -0.008 0.019 0.032
C7 1.171 2.442 -0.537 -0.001 -0.037 -0.022
C8 0.561 3.161 0.483 -0.025 0.008 0.016
Cl9 1.071 4.781 0.801 0.006 0.010 0.004
C10 -0.457 2.604 1.244 0.009 -0.009 -0.008
C11 -0.865 1.303 0.976 -0.016 -0.006 0.009
C12 0.310 -1.966 0.130 0.068 -0.008 -0.044
N13 -0.196 -2.981 1.085 0.078 -0.004 0.023
O14 0.613 -3.462 1.859 -0.035 0.013 -0.019
O15 -1.378 -3.281 1.006 -0.027 0.035 -0.019
H16 -1.098 -1.136 -2.478 -0.004 0.004 -0.016
H17 -1.558 -1.024 0.111 -5.772 -1.124 2.514
H18 1.221 0.580 -1.591 -0.001 0.000 -0.003
H19 1.957 2.897 -1.120 0.009 0.012 -0.003
H20 -0.922 3.183 2.028 -0.001 -0.002 0.000
H21 -1.661 0.863 1.563 0.002 0.008 0.005
H22 1.289 -1.646 0.462 0.012 -0.003 0.003